**Reaction energies, calculated (isolated molecules, 298.15 K, ±2 to 5 kJ/mol)**

| reaction | heat of reaction (kJ/mol) |
| --- | --- |
| CC(C)c1nnn(P(C)C)n1 + methane (C) ⇌ ethane (CC) + CCc1nnn(P(C)C)n1 | 18 |
| CC(C)c1nnncc1CC1CNc2nncnc2C(Cl)C1 + chlorine (ClCl) ⇌ CC(C)c1nnnc(Cl)c1CC1CNc2nncnc2C(Cl)C1 + hydrogen chloride (Cl) | -114 |
| CC(C)c1nnncc1CC1CNc2nncnc2C(Cl)C1 + water (O) ⇌ CC(C)c1nnncc1CC1CNc2nncnc2C(O)C1 + hydrogen chloride (Cl) | 8 |
| CC(C)c1nnon1 + methane (C) ⇌ ethane (CC) + CCc1nnon1 | 17 |
| CC(C)c1nnon1 + chlorine (ClCl) ⇌ CC(CCl)c1nnon1 + hydrogen chloride (Cl) | -114 |
| CC(C)c1nnsc1S + chlorine (ClCl) ⇌ CC(C)(Cl)c1nnsc1S + hydrogen chloride (Cl) | -128 |
| CC(C)c1nnsc1S + methane (C) ⇌ ethane (CC) + CCc1nnsc1S | 17 |
| CC(C)c1noc2c1OCC2(C#N)S(=O)(=O)NC1(CN)CCN1 + chlorine (ClCl) ⇌ CC(C)c1noc2c1OCC2(C#N)S(=O)(=O)NC1(C(N)Cl)CCN1 + hydrogen chloride (Cl) | -137 |
| CC(C)c1noc2c1OCC2(C#N)S(=O)(=O)NC1(CN)CCN1 + chlorine (ClCl) ⇌ CC(CCl)c1noc2c1OCC2(C#N)S(=O)(=O)NC1(CN)CCN1 + hydrogen chloride (Cl) | -109 |
| CC(C)c1nsc(N(C)C2Cc3nonc3C3CCC32)c1Cl + chlorine (ClCl) ⇌ CC(C)c1nsc(N(C)C2(Cl)Cc3nonc3C3CCC32)c1Cl + hydrogen chloride (Cl) | -146 |
| CC(C)c1nsc(N(C)C2Cc3nonc3C3CCC32)c1Cl + chlorine (ClCl) ⇌ CC(C)c1nsc(N(CCl)C2Cc3nonc3C3CCC32)c1Cl + hydrogen chloride (Cl) | -133 |
| CC(C)c1nsc(OC(F)(F)F)n1 + methane (C) ⇌ ethane (CC) + CCc1nsc(OC(F)(F)F)n1 | 18 |
| CC(C)c1nsc(OCCC(F)(F)F)c1OC(CBr)NN + chlorine (ClCl) ⇌ CC(C)c1nsc(OCC(Cl)C(F)(F)F)c1OC(CBr)NN + hydrogen chloride (Cl) | -94 |
| CC(C)c1nsc(OCCC(F)(F)F)c1OC(CBr)NN ⇌ C=C(NN)Oc1c(C(C)C)nsc1OCCC(F)(F)F + hydrogen bromide (Br) | 57 |
| CC(C)c1nsnc1F + chlorine (ClCl) ⇌ CC(C)(Cl)c1nsnc1F + hydrogen chloride (Cl) | -125 |
| CC(C)c1nsnc1F + chlorine (ClCl) ⇌ CC(CCl)c1nsnc1F + hydrogen chloride (Cl) | -119 |
| CC(C)c1nsnc1S(N)(=O)=O + chlorine (ClCl) ⇌ CC(C)(Cl)c1nsnc1S(N)(=O)=O + hydrogen chloride (Cl) | -110 |
| CC(C)c1nsnc1S(N)(=O)=O + methane (C) ⇌ propane (CCC) + Cc1nsnc1S(N)(=O)=O | 18 |
| CC(C)c1occ(C(C)(C)C)c1[Si](C)(C)CC(F)(F)F + nitric acid (O[N+](=O)[O-]) ⇌ CC(C)c1oc([N+](=O)[O-])c(C(C)(C)C)c1[Si](C)(C)CC(F)(F)F + water (O) | -87 |
| CC(C)c1occ(C(C)(C)C)c1[Si](C)(C)CC(F)(F)F + chlorine (ClCl) ⇌ CC(C)(C)c1coc(C(C)(C)Cl)c1[Si](C)(C)CC(F)(F)F + hydrogen chloride (Cl) | -104 |
| CC(C)c1occc1N + chlorine (ClCl) ⇌ CC(CCl)c1occc1N + hydrogen chloride (Cl) | -124 |
| CC(C)c1occc1N + nitric acid (O[N+](=O)[O-]) ⇌ CC(C)c1occ([N+](=O)[O-])c1N + water (O) | -127 |